**Bond strengths, computed (gas phase, 298.15 K, ±0.6 kcal/mol)**

**S=C(COc1ccccc1)OCBr**

| bond | radicals formed | bond dissociation enthalpy (kcal/mol) |
| --- | --- | --- |
| C-H | S=C(COc1cc[c]cc1)OCBr + [H] | 113.7 |
| C-H | S=C(COc1c[c]ccc1)OCBr + [H] | 112.7 |
| C-H | S=C(COc1[c]cccc1)OCBr + [H] | 112.5 |
| C-O | [O]CC(=S)OCBr + [c]1ccccc1 | 102.3 |
| C-H | S=C(COc1ccccc1)O[CH]Br + [H] | 99.2 |
| C-O | S=[C]COc1ccccc1 + [O]CBr | 90.9 |
| C-C | S=[C]OCBr + [CH2]Oc1ccccc1 | 86.4 |
| C-H | S=C([CH]Oc1ccccc1)OCBr + [H] | 82.6 |
| C-Br | [CH2]OC(=S)COc1ccccc1 + [Br] | 67.4 |
| C-O | [O]C(=S)COc1ccccc1 + [CH2]Br | 60.8 |
| C-O | [CH2]C(=S)OCBr + [O]c1ccccc1 | 52.4 |

**S=C(CS)OCc1ccncc1**

| bond | radicals formed | bond dissociation enthalpy (kcal/mol) |
| --- | --- | --- |
| C-H | S=C(CS)OCc1[c]cncc1 + [H] | 112.8 |
| C-H | S=C(CS)OCc1c[c]ncc1 + [H] | 107.4 |
| C-C | [CH2]OC(=S)CS + [c]1ccncc1 | 100.9 |
| C-O | S=[C]CS + [O]Cc1ccncc1 | 95.9 |
| S-H | [S]CC(=S)OCc1ccncc1 + [H] | 87.4 |
| C-H | S=C(CS)O[CH]c1ccncc1 + [H] | 86.6 |
| C-C | S=[C]OCc1ccncc1 + [CH2]S | 83.0 |
| C-H | S=C([CH]S)OCc1ccncc1 + [H] | 80.2 |
| C-S | [CH2]C(=S)OCc1ccncc1 + [SH] | 63.1 |
| C-O | [O]C(=S)CS + [CH2]c1ccncc1 | 52.9 |